**Torsional profiles, calculated (isolated molecules, the rest relaxed at each angle, atoms numbered as in the SMILES, hydrogens last, machine-learned potential, ±0.1 kcal/mol)**

N#C/C=C/c1ccco1:

| C3-C4-C5-C6 angle (degrees) | torsional energy (kcal/mol) |
| --- | --- |
| 0 | 1.7 |
| 60 | 4.9 |
| 120 | 5.5 |
| 180 | 0.0 |
| 240 | 5.5 |
| 300 | 4.9 |

S=Cc1ccncc1:

| S1-C2-C3-C4 angle (degrees) | torsional energy (kcal/mol) |
| --- | --- |
| 0 | 0.0 |
| 60 | 4.0 |
| 120 | 3.9 |
| 180 | 0.0 |
| 240 | 3.9 |
| 300 | 4.0 |

[C-]#[N+]Cc1ccc(Cl)cc1:

| N2-C3-C4-C5 angle (degrees) | torsional energy (kcal/mol) |
| --- | --- |
| 0 | 0.0 |
| 60 | 0.6 |
| 120 | 0.6 |
| 180 | 0.0 |
| 240 | 0.6 |
| 300 | 0.6 |

CC(=O)CC1=CCC1:

| C1-C2-C4-C5 angle (degrees) | torsional energy (kcal/mol) |
| --- | --- |
| 0 | 1.3 |
| 60 | 0.1 |
| 120 | 0.7 |
| 180 | 0.4 |
| 240 | 0.7 |
| 300 | 0.1 |

C#CCc1cccc(C#CC)c1:

| C2-C3-C4-C5 angle (degrees) | torsional energy (kcal/mol) |
| --- | --- |
| 0 | 0.0 |
| 60 | 0.4 |
| 120 | 0.4 |
| 180 | 0.0 |
| 240 | 0.4 |
| 300 | 0.4 |